## Bond dissociation enthalpy by substituent (computed, isolated molecules, 298.15 K, ±0.6 kcal/mol)

substituent: molecule; product; bond dissociation enthalpy (kcal/mol)
carbamoyl: NC(=O)c1cc2cccc(C(F)(F)F)c2[nH]1; NC(=O)c1[c]c2cccc(C(F)(F)F)c2[nH]1 + [H]; 119.5
isopropyl: CC(C)c1cc2cccc(C(F)(F)F)c2[nH]1; CC(C)c1[c]c2cccc(C(F)(F)F)c2[nH]1 + [H]; 119.9
ethyl: CCc1cc2cccc(C(F)(F)F)c2[nH]1; CCc1[c]c2cccc(C(F)(F)F)c2[nH]1 + [H]; 120.1
dimethylamino: CN(C)c1cc2cccc(C(F)(F)F)c2[nH]1; CN(C)c1[c]c2cccc(C(F)(F)F)c2[nH]1 + [H]; 120.3
vinyl: C=Cc1cc2cccc(C(F)(F)F)c2[nH]1; C=Cc1[c]c2cccc(C(F)(F)F)c2[nH]1 + [H]; 120.4
hydroxy: Oc1cc2cccc(C(F)(F)F)c2[nH]1; Oc1[c]c2cccc(C(F)(F)F)c2[nH]1 + [H]; 120.6
formyl: O=Cc1cc2cccc(C(F)(F)F)c2[nH]1; O=Cc1[c]c2cccc(C(F)(F)F)c2[nH]1 + [H]; 120.6
ethynyl: C#Cc1cc2cccc(C(F)(F)F)c2[nH]1; C#Cc1[c]c2cccc(C(F)(F)F)c2[nH]1 + [H]; 121.0
methoxy: COc1cc2cccc(C(F)(F)F)c2[nH]1; COc1[c]c2cccc(C(F)(F)F)c2[nH]1 + [H]; 121.0
bromo: FC(F)(F)c1cccc2cc(Br)[nH]c12; FC(F)(F)c1cccc2[c]c(Br)[nH]c12 + [H]; 121.4
methylsulfonyl: CS(=O)(=O)c1cc2cccc(C(F)(F)F)c2[nH]1; CS(=O)(=O)c1[c]c2cccc(C(F)(F)F)c2[nH]1 + [H]; 121.5
nitro: O=[N+]([O-])c1cc2cccc(C(F)(F)F)c2[nH]1; O=[N+]([O-])c1[c]c2cccc(C(F)(F)F)c2[nH]1 + [H]; 122.4

dimethylamino: CN(C)CCCCCCc1ccccc1; [CH2]CN(C)C + [CH2]CCCc1ccccc1; 88.5
hydroxymethyl: OCCCCCCCc1ccccc1; [CH2]CCO + [CH2]CCCc1ccccc1; 88.6
amino: NCCCCCCc1ccccc1; [CH2]CN + [CH2]CCCc1ccccc1; 88.6
chloro: ClCCCCCCc1ccccc1; [CH2]CCl + [CH2]CCCc1ccccc1; 88.7
aminomethyl: NCCCCCCCc1ccccc1; [CH2]CCN + [CH2]CCCc1ccccc1; 88.8
vinyl: C=CCCCCCCc1ccccc1; [CH2]CC=C + [CH2]CCCc1ccccc1; 89.0
hydroxy: OCCCCCCc1ccccc1; [CH2]CO + [CH2]CCCc1ccccc1; 89.0
trifluoromethyl: FC(F)(F)CCCCCCc1ccccc1; [CH2]CC(F)(F)F + [CH2]CCCc1ccccc1; 90.0
acetamido: CC(=O)NCCCCCCc1ccccc1; [CH2]CNC(C)=O + [CH2]CCCc1ccccc1; 90.5
carbamoyl: NC(=O)CCCCCCc1ccccc1; [CH2]CC(N)=O + [CH2]CCCc1ccccc1; 90.5
phenyl: c1ccc(CCCCCCc2ccccc2)cc1; [CH2]Cc1ccccc1 + [CH2]CCCc1ccccc1; 90.8
cyano: N#CCCCCCCc1ccccc1; [CH2]CC#N + [CH2]CCCc1ccccc1; 91.0

H: 3-phenylpyridine, c1ccc(-c2cccnc2)cc1; [c]1cncc(-c2ccccc2)c1 + [H]; 113.0
isopropyl: CC(C)c1ncccc1-c1ccccc1; CC(C)c1nc[c]cc1-c1ccccc1 + [H]; 113.2
methoxycarbonyl: COC(=O)c1ncccc1-c1ccccc1; COC(=O)c1nc[c]cc1-c1ccccc1 + [H]; 113.3
phenyl: c1ccc(-c2cccnc2-c2ccccc2)cc1; [c]1cnc(-c2ccccc2)c(-c2ccccc2)c1 + [H]; 113.3
ethynyl: C#Cc1ncccc1-c1ccccc1; C#Cc1nc[c]cc1-c1ccccc1 + [H]; 113.4
vinyl: C=Cc1ncccc1-c1ccccc1; C=Cc1nc[c]cc1-c1ccccc1 + [H]; 113.4
cyanomethyl: N#CCc1ncccc1-c1ccccc1; N#CCc1nc[c]cc1-c1ccccc1 + [H]; 113.5
dimethylamino: CN(C)c1ncccc1-c1ccccc1; CN(C)c1nc[c]cc1-c1ccccc1 + [H]; 114.0
acetoxy: CC(=O)Oc1ncccc1-c1ccccc1; CC(=O)Oc1nc[c]cc1-c1ccccc1 + [H]; 114.1
nitro: O=[N+]([O-])c1ncccc1-c1ccccc1; O=[N+]([O-])c1nc[c]cc1-c1ccccc1 + [H]; 114.1
amino: Nc1ncccc1-c1ccccc1; Nc1nc[c]cc1-c1ccccc1 + [H]; 114.3
methoxy: COc1ncccc1-c1ccccc1; COc1nc[c]cc1-c1ccccc1 + [H]; 114.4